**Calculated geometry (isolated molecules, Å, at the energy minimum)**

23
C9H10ClNO2
C -0.0096 1.3384 0.3212
H -2.4633 -2.7104 -0.8443
H -0.0071 -2.3153 0.7228
H -1.6734 2.6053 0.7224
C -1.5119 -3.1340 -0.5373
O -1.2099 -0.6155 -1.6109
H -2.1150 0.9223 0.4275
C 0.4461 0.0583 -0.0362
Cl 2.4357 -1.7886 -0.3512
H -1.0450 -3.5970 -1.4064
C 2.2330 1.9426 0.9988
H -1.6791 -3.8855 0.2280
H 0.5308 3.2435 1.1188
C 2.6964 0.6887 0.6319
C 1.7986 -0.2415 0.1225
N -0.6787 -2.0842 0.0136
C -1.4524 1.7332 0.1098
C 0.8896 2.2617 0.8424
C -0.5374 -0.9097 -0.6284
O -1.7099 2.1017 -1.2279
H 3.7385 0.4239 0.7281
H -1.5995 1.2905 -1.7431
H 2.9235 2.6716 1.3979
SMILES: CNC(=O)c1c(Cl)cccc1CO